Calculated reaction enthalpies from bond strengths (gas phase, 298.15 K, bond dissociation enthalpies in kJ/mol, machine-learned potential, ±2 kJ/mol)

N#CCNC(=O)OCCl + methane (C) -> COCCl + N#CCNC=O; broken O-C in N#CCNC(=O)OCCl 406.7, C-H in methane (C) 438.0; formed O-C in COCCl 351.9, C-H in N#CCNC=O 398.4; ΔH 844.7 - 750.3 = 94.4 kJ/mol

CC(=O)c1cccc2cc(O)[nH]c12 + hydrogen fluoride (F) -> fluoromethane (CF) + O=Cc1cccc2cc(O)[nH]c12; broken C-C in CC(=O)c1cccc2cc(O)[nH]c12 362.0, F-H in hydrogen fluoride (F) 570.3; formed C-F in fluoromethane (CF) 461.5, C-H in O=Cc1cccc2cc(O)[nH]c12 385.9; ΔH 932.3 - 847.4 = 84.9 kJ/mol

C=C(COC=CF)SC + hydrogen chloride (Cl) -> C=C(SC)C(Cl)OC=CF + hydrogen ([H][H]); broken C-H in C=C(COC=CF)SC 356.2, Cl-H in hydrogen chloride (Cl) 431.1; formed C-Cl in C=C(SC)C(Cl)OC=CF 290.9, H-H in hydrogen ([H][H]) 435.4; ΔH 787.3 - 726.3 = 61.0 kJ/mol

Nc1ccc(C(N)Cc2ccc(F)cc2)cc1 + hydrogen chloride (Cl) -> NC(Cc1ccc(F)cc1)c1ccc(Cl)cc1 + ammonia (N); broken C-N in Nc1ccc(C(N)Cc2ccc(F)cc2)cc1 435.6, Cl-H in hydrogen chloride (Cl) 431.1; formed C-Cl in NC(Cc1ccc(F)cc1)c1ccc(Cl)cc1 406.5, N-H in ammonia (N) 448.6; ΔH 866.7 - 855.1 = 11.6 kJ/mol